# Reaction thermochemistry (computed, gas phase, 298.15 K, ±0.6 kcal/mol)

reaction: heat of reaction (kcal/mol) | ΔG (kcal/mol) | log10 K
- C=CC(OC=N)P(C)C + 1,3-butadiene, C=CC=C → CP(C)C(OC=N)C1CC=CCC1: -39.5 | -24.5 | 18.0
- C=CC(OC=N)S(C)=O + chlorine, ClCl → C=CC(OC=N)S(=O)CCl + hydrogen chloride, Cl: -22.0 | -21.7 | 15.9
- C=CC(S)OC=N + water, O → N=COC(S)CCO: -10.0 | 1.4 | -1.0